Distorted molecules, calculated positions (Å) and forces (eV/Å, ±0.009). Atoms in the order of the SMILES, hydrogens last

CO[C@H](C=O)/C=C\CC#N:

Energy above the relaxed shape: 0.45 eV

atom x y z Fx Fy Fz
C1 -2.51 0.55 -1.02 1.68 -0.52 1.42
O2 -1.90 1.11 0.21 -1.23 -0.31 -1.53
C3 -0.73 0.45 0.57 0.23 -0.86 -0.82
C4 -0.43 0.86 1.98 -0.48 0.89 0.74
O5 0.51 0.47 2.61 0.37 -0.28 0.08
C6 0.42 0.81 -0.37 -0.52 -0.79 1.39
C7 1.56 0.16 -0.49 0.56 -0.30 -1.17
C8 1.88 -1.14 0.15 -0.35 -0.68 0.87
C9 2.29 -2.19 -0.82 -2.49 6.06 5.80
N10 2.65 -2.94 -1.53 2.47 -5.55 -5.27
H11 -3.40 1.06 -1.23 -1.12 0.80 0.11
H12 -1.85 0.66 -1.87 0.32 0.04 -0.02
H13 -2.71 -0.51 -0.86 0.03 0.16 0.02
H14 -0.89 -0.65 0.60 0.10 0.45 -0.09
H15 -1.17 1.58 2.41 0.23 -0.31 -0.19
H16 0.30 1.73 -0.83 -0.23 1.34 -0.84
H17 2.29 0.53 -1.22 -0.20 -0.09 0.47
H18 2.67 -0.98 0.89 0.20 -0.21 -0.31
H19 1.05 -1.52 0.79 0.41 0.16 -0.67

COC(=O)/C=C\[C@H](O)Cl:

Energy above the relaxed shape: 0.97 eV

atom x y z Fx Fy Fz
C1 -2.30 1.08 1.56 -1.69 2.06 -2.11
O2 -1.14 1.44 0.85 -0.04 -0.65 0.16
C3 -0.51 0.37 0.34 1.49 2.76 -0.75
O4 -0.86 -0.76 0.50 -0.55 -1.29 0.11
C5 0.68 0.91 -0.37 3.24 -3.51 -2.03
C6 1.69 0.11 -1.03 -6.68 -0.60 3.05
C7 1.71 -1.44 -1.24 0.09 3.73 1.68
O8 0.58 -2.09 -1.35 -3.07 -1.17 0.08
Cl9 2.71 -1.93 0.14 0.77 -0.73 0.76
H10 -2.11 0.45 2.32 0.84 -1.98 2.53
H11 -3.01 0.60 0.89 -0.13 -0.17 -0.18
H12 -2.77 1.99 1.91 0.22 0.15 0.08
H13 0.88 1.96 -0.36 -0.28 0.35 0.20
H14 2.47 0.59 -1.42 3.02 1.86 -1.44
H15 2.27 -1.55 -2.10 1.26 -0.80 -1.64
H16 -0.15 -1.82 -0.71 1.50 -0.02 -0.51

CC(=O)OCC(=O)/N=C/[N+](=O)[O-]:

Energy above the relaxed shape: 1.83 eV

atom x y z Fx Fy Fz
C1 0.81 3.09 -0.63 0.00 0.01 -0.03
C2 0.20 1.74 -0.40 0.01 0.00 0.04
O3 0.13 1.17 0.65 -0.01 -0.01 -0.02
O4 -0.26 1.20 -1.55 0.00 -0.02 -0.02
C5 -0.80 -0.10 -1.37 0.01 0.02 0.01
C6 0.26 -1.04 -0.81 0.06 0.06 -0.04
O7 1.41 -1.01 -1.13 -0.06 -0.02 0.02
N8 -0.28 -2.02 0.04 -0.11 -0.19 0.05
C9 -0.05 -1.92 1.27 0.23 -0.01 1.01
N10 -0.58 -2.97 2.18 0.64 -0.28 3.76
O11 -1.29 -3.84 1.73 1.03 1.04 1.24
O12 -0.12 -2.80 3.69 -1.76 -0.57 -6.06
H13 0.21 3.67 -1.32 0.00 -0.01 0.01
H14 1.80 2.94 -1.08 0.00 0.00 0.00
H15 0.92 3.60 0.32 0.00 0.00 0.01
H16 -1.11 -0.45 -2.35 0.00 0.00 0.00
H17 -1.66 -0.07 -0.70 -0.01 0.00 0.00
H18 0.51 -1.16 1.80 -0.02 -0.04 0.01

CC#CNC(=S)NCF:

Energy above the relaxed shape: 0.25 eV

atom x y z Fx Fy Fz
C1 0.69 -2.32 2.24 0.66 -0.70 -0.39
C2 0.97 -1.14 1.43 -1.05 -3.44 2.36
C3 1.14 -0.21 0.74 1.35 3.65 -2.64
N4 1.41 0.84 -0.08 -1.99 -0.54 0.07
C5 0.45 1.41 -0.88 1.48 1.58 -1.57
S6 0.86 2.71 -1.89 -0.24 -0.86 0.89
N7 -0.75 0.83 -0.87 0.15 -1.13 1.01
C8 -1.81 1.11 -1.74 -0.37 -0.91 -0.37
F9 -1.81 0.28 -2.86 0.17 0.14 0.34
H10 0.59 -2.06 3.28 0.02 0.11 0.50
H11 -0.24 -2.81 1.94 0.02 0.16 -0.14
H12 1.50 -3.07 2.13 -0.50 0.49 0.13
H13 2.28 1.30 -0.10 0.89 0.30 0.14
H14 -0.80 0.01 -0.29 -0.29 -0.01 -0.07
H15 -1.73 2.10 -2.08 0.05 1.12 -0.36
H16 -2.73 0.91 -1.23 -0.35 0.01 0.10